**Bond lengths and angles (computed, gas phase, atoms numbered as in the SMILES, hydrogens last)**

**NC(=O)c1cnnnc1C=O**

bond	length (Å)
N1-C2	1.339
C2=O3	1.218
C2-C4	1.521
C4:C5	1.394
C5:N6	1.329
N6:N7	1.327
N7:N8	1.308
N8:C9	1.349
C9-C10	1.500
C10=O11	1.208
C9:C4	1.393
N1-H12	1.010
N1-H13	1.004
C5-H14	1.080
C10-H15	1.098

angle	value (degrees)
N1-C2-O3	123.8
N1-C2-C4	118.3
O3-C2-C4	117.9
C2-C4-C5	114.1
C2-C4-C9	132.7
C5-C4-C9	113.2
C4-C5-N6	124.1
C5-N6-N7	119.2
N6-N7-N8	120.6
N7-N8-C9	121.8
N8-C9-C10	108.0
N8-C9-C4	121.1
C10-C9-C4	130.9
C9-C10-O11	127.0

**NC(=O)c1cnon1**

bond	length (Å)
N1-C2	1.348
C2=O3	1.215
C2-C4	1.488
C4:C5	1.418
C5:N6	1.300
N6:O7	1.374
O7:N8	1.360
N8:C4	1.303
N1-H9	1.003
N1-H10	1.003
C5-H11	1.074

angle	value (degrees)
N1-C2-O3	125.1
N1-C2-C4	114.8
O3-C2-C4	120.1
C2-C4-C5	127.6
C2-C4-N8	123.7
C5-C4-N8	108.7
C4-C5-N6	108.7
C5-N6-O7	105.6
N6-O7-N8	111.0
O7-N8-C4	105.9

**NC(=O)c1coc(/C=C\COC(F)(F)F)c1**

bond	length (Å)
N1-C2	1.363
C2=O3	1.216
C2-C4	1.479
C4:C5	1.359
C5:O6	1.352
O6:C7	1.370
C7-C8	1.442
C8=C9	1.340
C9-C10	1.495
C10-O11	1.440
O11-C12	1.336
C12-F13	1.339
C12-F14	1.320
C12-F15	1.339
C7:C16	1.363
C16:C4	1.432
N1-H17	1.001
N1-H18	1.004
C5-H19	1.074
C8-H20	1.081
C9-H21	1.081
C10-H22	1.089
C10-H23	1.090
C16-H24	1.077

angle	value (degrees)
N1-C2-O3	122.5
N1-C2-C4	115.5
O3-C2-C4	121.9
C2-C4-C5	123.0
C2-C4-C16	131.1
C5-C4-C16	105.9
C4-C5-O6	110.8
C5-O6-C7	107.3
O6-C7-C8	118.9
O6-C7-C16	109.6
C8-C7-C16	131.5
C7-C8-C9	127.1
C8-C9-C10	126.0
C9-C10-O11	106.0